**Enthalpies of isomers (computed, isolated molecules, 298.15 K, from a machine-learned potential, ±0.2 kcal/mol)**

C9H13NO2

isomer	relative enthalpy (kcal/mol)
C=C[C@H](N/C=C/[C@H]1CO1)[C@H]1CO1	0.4
C=C[C@H](N/C=C/[C@H]1CO1)[C@@H]1CO1	0.3
C=C[C@H](N/C=C/[C@@H]1CO1)[C@@H]1CO1	0.3
C=C[C@H](N/C=C/[C@@H]1CO1)[C@H]1CO1	0.0

C6H8

isomer	relative enthalpy (kcal/mol)
C#C/C=C/CC	0.3
C#C/C=C\CC	0.0

C8H10O2

isomer	relative enthalpy (kcal/mol)
C#C[C@H](C=C)O/C=C\OC	0.3
C#C[C@H](C=C)O/C=C/OC	0.0